## Reaction enthalpies from bond strengths (calculated, isolated molecules, 298.15 K, bond dissociation enthalpies in kcal/mol, ±0.5 kcal/mol)

NCC1CC(F)C(=O)O1 + [H][H] → CN + O=C1OCCC1F
Broken: C-C in NCC1CC(F)C(=O)O1 84.6, H-H in [H][H] 104.1
Formed: C-H in CN 92.7, C-H in O=C1OCCC1F 97.7
ΔH = 188.7 - 190.4 = -1.7 kcal/mol

C#CC(C)CCOC + ClCl → C#CCl + COCCC(C)Cl
Broken: C-C in C#CC(C)CCOC 124.5, Cl-Cl in ClCl 57.8
Formed: C-Cl in C#CCl 109.6, C-Cl in COCCC(C)Cl 86.4
ΔH = 182.3 - 196.0 = -13.7 kcal/mol

C1CCOCC1 + O → OC1CCOCC1 + [H][H]
Broken: C-H in C1CCOCC1 99.0, O-H in O 118.6
Formed: C-O in OC1CCOCC1 95.7, H-H in [H][H] 104.1
ΔH = 217.6 - 199.8 = 17.8 kcal/mol

C#CC(=O)CCOC + CCl → C#CC + COCCC(=O)Cl
Broken: C-C in C#CC(=O)CCOC 115.1, C-Cl in CCl 83.6
Formed: C-C in C#CC 126.2, C-Cl in COCCC(=O)Cl 84.5
ΔH = 198.7 - 210.7 = -12.0 kcal/mol